Enthalpies of isomers, computed (gas phase, 298.15 K):

C7H10F3P (±0.5 kcal/mol):

isomer                   enthalpy above the lowest of these (kcal/mol)
C=C(/C=C/P(C)C)C(F)(F)F  1.6
CP(C)/C=C/C=C/C(F)(F)F   0.0
CP(C)CC=C=CC(F)(F)F      15.3

C9H10FN3O (±0.6 kcal/mol):

isomer                          enthalpy above the lowest of these (kcal/mol)
Cc1c(/C=N/O)cnc2c1N[C@@H](F)C2  8.4
Cc1oc(N(C)c2cc[nH]c2)nc1F       0.0
CC(=O)c1nnc2c(n1)CCC[C@@H]2F    1.3

C10H12S (±0.2 kcal/mol):

isomer            enthalpy above the lowest of these (kcal/mol)
CSC/C=C/c1ccccc1  0.0
CSC/C=C\c1ccccc1  2.0

C13H20FN7O2 (±0.3 kcal/mol):

isomer                                                     enthalpy above the lowest of these (kcal/mol)
CN[C@@]1(/N=C/[C@@]23C[C@@](F)(Cc4nnco4)[C@H]2NCO3)CNCN1   37.7
CN[C@@]1(/N=C/[C@]23C[C@@](F)(Cc4nnco4)[C@@H]2NCO3)CNCN1   39.8
CN[C@@]1(/N=C/[C@@]23C[C@](F)(Cc4nnco4)[C@H]2NCO3)CNCN1    38.3
CN[C@@]1(/N=C/[C@@]23C[C@@](F)(Cc4nnco4)[C@@H]2NCO3)CNCN1  0.0

C8H9F3O2 (±0.2 kcal/mol):

isomer                       enthalpy above the lowest of these (kcal/mol)
CC(=O)O/C=C(\C1CC1)C(F)(F)F  0.0
CC(=O)O/C=C(/C1CC1)C(F)(F)F  1.5

C12H17N5 (±0.3 kcal/mol):

isomer                                    enthalpy above the lowest of these (kcal/mol)
c1cc2c(nn1)[C@@H](/N=N/[C@H]1CCCN1)CCC2   0.0
c1cc2c(nn1)[C@@H](/N=N/[C@@H]1CCCN1)CCC2  0.2